## Enthalpies of homolysis, computed (isolated molecules, 298.15 K, ±0.02 eV)

### C#CCCOCOCB(O)O

| bond | radicals formed | enthalpy of homolysis (eV) |
| --- | --- | --- |
| B-O | C#CCCOCOC[B]O + [OH] (hydroxyl radical) | 6.564 |
| C-H | [C]#CCCOCOCB(O)O + [H] (hydrogen atom) | 5.788 |
| C-C | [C]#C + [CH2]COCOCB(O)O | 5.441 |
| O-H | C#CCCOCOCB([O])O + [H] (hydrogen atom) | 5.075 |
| C-B | C#CCCOCO[CH2] + O[B]O | 4.383 |
| C-H | C#CCCO[CH]OCB(O)O + [H] (hydrogen atom) | 4.229 |
| C-H | C#CC[CH]OCOCB(O)O + [H] (hydrogen atom) | 4.219 |
| C-H | C#C[CH]COCOCB(O)O + [H] (hydrogen atom) | 3.954 |
| C-H | C#CCCOCO[CH]B(O)O + [H] (hydrogen atom) | 3.878 |
| C-O | C#CCC[O] + [CH2]OCB(O)O | 3.847 |
| C-O | C#CCCO[CH2] + [O]CB(O)O | 3.763 |
| C-O | C#CC[CH2] + [O]COCB(O)O | 3.732 |
| C-O | C#CCCOC[O] + [CH2]B(O)O | 3.498 |
| C-C | C#C[CH2] + [CH2]OCOCB(O)O | 3.315 |

### C=COC(C=C)c1cccs1

| bond | radicals formed | enthalpy of homolysis (eV) |
| --- | --- | --- |
| C-H | C=COC(C=C)c1cc[c]s1 + [H] (hydrogen atom) | 5.097 |
| C-H | C=COC(C=C)c1c[c]cs1 + [H] (hydrogen atom) | 5.007 |
| C-H | C=COC(C=C)c1[c]ccs1 + [H] (hydrogen atom) | 5.007 |
| C-H | [CH]=COC(C=C)c1cccs1 + [H] (hydrogen atom) | 4.877 |
| C-H | [CH]=CC(OC=C)c1cccs1 + [H] (hydrogen atom) | 4.856 |
| C-H | C=[C]C(OC=C)c1cccs1 + [H] (hydrogen atom) | 4.761 |
| C-H | C=[C]OC(C=C)c1cccs1 + [H] (hydrogen atom) | 4.748 |
| C-O | [CH]=C (vinyl radical) + C=CC([O])c1cccs1 | 4.415 |
| C-C | C=C[CH]OC=C + [c]1cccs1 | 3.927 |
| C-C | C=CO[CH]c1cccs1 + [CH]=C (vinyl radical) | 3.710 |
| C-H | C=CO[C](C=C)c1cccs1 + [H] (hydrogen atom) | 3.266 |
| C-O | C=C[O] + C=C[CH]c1cccs1 | 1.859 |